Distorted molecules, computed positions (nm) and forces (kJ/mol/nm, ±9). Atoms in the order of the SMILES, hydrogens last

CC(=O)Oc1ccc(Cc2ccccc2)cc1

Energy above the relaxed shape: 75.3 kJ/mol

Positions:
C1 -0.5076 -0.2829 -0.0637
C2 -0.3972 -0.2026 -0.0107
O3 -0.3961 -0.1112 0.0613
O4 -0.2735 -0.2491 -0.0674
C5 -0.1527 -0.1904 -0.0264
C6 -0.0715 -0.1336 -0.1209
C7 0.0491 -0.0820 -0.0916
C8 0.0924 -0.0767 0.0374
C9 0.2237 -0.0129 0.0743
C10 0.2346 0.1320 0.0372
C11 0.1444 0.2241 0.0858
C12 0.1561 0.3589 0.0569
C13 0.2501 0.3978 -0.0323
C14 0.3410 0.3046 -0.0861
C15 0.3319 0.1760 -0.0504
C16 0.0103 -0.1254 0.1439
C17 -0.1154 -0.1855 0.1105
H18 -0.5973 -0.2469 -0.0261
H19 -0.5090 -0.2769 -0.1733
H20 -0.4910 -0.3863 -0.0399
H21 -0.1059 -0.1374 -0.2274
H22 0.1147 -0.0404 -0.1691
H23 0.2421 -0.0268 0.1827
H24 0.3069 -0.0688 0.0224
H25 0.0718 0.1890 0.1614
H26 0.0827 0.4294 0.0995
H27 0.2541 0.5057 -0.0610
H28 0.4184 0.3396 -0.1596
H29 0.4001 0.1062 -0.0950
H30 0.0428 -0.1216 0.2450
H31 -0.1793 -0.2214 0.1835

Forces:
C1 820 -532 -1347
C2 2870 -1237 -1799
O3 -720 1843 1724
O4 -475 -21 270
C5 -838 96 1904
C6 -1948 -993 -2815
C7 1708 952 -575
C8 -39 -29 2882
C9 1158 -899 -75
C10 -391 -364 22
C11 -509 -574 1656
C12 -1651 24 642
C13 1279 1800 -1254
C14 455 3043 -1182
C15 403 -1718 -89
C16 -1210 -634 -2463
C17 2089 1199 -1907
H18 -1573 458 716
H19 96 68 304
H20 -47 -429 206
H21 283 59 1076
H22 -425 -199 210
H23 -137 121 -508
H24 -693 489 461
H25 220 285 -626
H26 578 -349 -267
H27 163 -1080 183
H28 -854 -422 836
H29 246 -396 6
H30 188 101 543
H31 -1045 -665 1265

Bond to hydrogen, length, relaxed length, force on H away from its neighbour:
C1–H18 0.1037 0.1083 1779
C1–H19 0.1098 0.1088 -301
C1–H20 0.1074 0.1088 451
C6–H21 0.1120 0.1080 -1112
C7–H22 0.1097 0.1082 -478
C9–H23 0.1108 0.1091 -535
C9–H24 0.1129 0.1092 -965
C11–H25 0.1105 0.1083 -663
C12–H26 0.1103 0.1080 -711
C13–H27 0.1117 0.1082 -1084
C14–H28 0.1123 0.1081 -1267
C15–H29 0.1073 0.1082 411
C16–H30 0.1063 0.1083 578
C17–H31 0.1034 0.1080 1769

O=C(O)CCCC(=O)O

Energy above the relaxed shape: 470.8 kJ/mol

Positions:
O1 -0.0653 -0.2209 -0.0649
C2 -0.1190 -0.1738 0.0266
O3 -0.2454 -0.1915 0.0839
C4 -0.0328 -0.0715 0.1241
C5 0.1036 -0.0272 0.0415
C6 0.1025 0.0487 -0.1010
C7 0.0453 0.1865 -0.0650
O8 0.0248 0.2463 0.0469
O9 0.0255 0.2448 -0.1672
H10 -0.2741 -0.2514 0.0064
H11 -0.0910 0.0342 0.1164
H12 -0.0235 -0.1090 0.2059
H13 0.1620 0.0248 0.1320
H14 0.1552 -0.1276 0.0242
H15 0.0457 -0.0080 -0.1534
H16 0.1934 0.0553 -0.1199
H17 -0.0017 0.3380 -0.1585

Forces:
O1 -395 -1985 -2959
C2 1310 4237 6443
O3 1161 -1900 -4124
C4 -2632 6798 -13916
C5 987 -2243 2914
C6 -5106 1983 10326
C7 807 -1318 8514
O8 872 -2746 -2751
O9 -1616 4785 -8430
H10 -755 725 1885
H11 834 -2534 1026
H12 1386 -3795 9351
H13 -838 -602 -2463
H14 -305 1301 150
H15 -3384 -2913 -4043
H16 7663 686 -2391
H17 11 -481 471

Bond to hydrogen, length, relaxed length, force on H away from its neighbour:
O3–H10 0.1021 0.0965 -1644
C4–H11 0.1209 0.1089 -2682
C4–H12 0.0905 0.1091 10171
C5–H13 0.1196 0.1089 -2535
C5–H14 0.1142 0.1089 -1304
C6–H15 0.0958 0.1090 5939
C6–H16 0.0931 0.1091 8018
O9–H17 0.0975 0.0966 -421

O[C@@H](Cc1ccco1)Oc1ccccc1

Energy above the relaxed shape: 175.7 kJ/mol

Positions:
O1 0.1644 -0.0536 -0.1193
C2 0.0757 0.0525 -0.1027
C3 -0.0220 0.0667 -0.2189
C4 -0.1162 -0.0475 -0.2305
C5 -0.2510 -0.0587 -0.2238
C6 -0.2815 -0.1979 -0.2398
C7 -0.1685 -0.2406 -0.2517
O8 -0.0603 -0.1711 -0.2499
O9 -0.0033 0.0394 0.0134
C10 0.0572 0.0614 0.1344
C11 0.1950 0.0690 0.1527
C12 0.2449 0.0938 0.2805
C13 0.1596 0.1094 0.3889
C14 0.0221 0.0999 0.3693
C15 -0.0292 0.0763 0.2427
H16 0.1136 -0.1310 -0.1460
H17 0.1375 0.1421 -0.0943
H18 0.0367 0.0775 -0.3103
H19 -0.0803 0.1575 -0.2049
H20 -0.3201 0.0222 -0.2083
H21 -0.3785 -0.2442 -0.2399
H22 -0.1346 -0.3636 -0.2693
H23 0.2627 0.0527 0.0704
H24 0.3519 0.0995 0.2947
H25 0.1996 0.1279 0.4876
H26 -0.0455 0.1116 0.4528
H27 -0.1357 0.0693 0.2253

Forces:
O1 -1 -57 -28
C2 -45 57 1
C3 -96 82 6
C4 279 2076 231
C5 -158 1600 218
C6 -7695 4436 1004
C7 7958 -14111 -2235
O8 554 2477 255
O9 29 5 19
C10 -8 2 -28
C11 -7 -2 -2
C12 1 2 23
C13 6 -4 10
C14 10 2 -18
C15 -4 -11 12
H16 58 12 49
H17 -4 -11 3
H18 7 -2 2
H19 23 13 -1
H20 65 106 15
H21 262 -130 -34
H22 -1227 3450 508
H23 2 3 1
H24 2 1 -2
H25 -6 -1 -21
H26 -12 -1 8
H27 5 5 4

Bond to hydrogen, length, relaxed length, force on H away from its neighbour:
O1–H16 0.0964 0.0964 -54
C2–H17 0.1092 0.1092 -11
C3–H18 0.1092 0.1092 2
C3–H19 0.1088 0.1088 -2
C5–H20 0.1075 0.1075 40
C6–H21 0.1075 0.1075 -180
C7–H22 0.1288 0.1073 -3687
C11–H23 0.1078 0.1078 0
C12–H24 0.1081 0.1081 2
C13–H25 0.1081 0.1081 -22
C14–H26 0.1081 0.1081 14
C15–H27 0.1081 0.1081 -6

N#C[C@@](N)(C=O)Cc1ccc(Cl)cc1

Energy above the relaxed shape: 42.2 kJ/mol

Positions:
N1 -0.2799 -0.1250 -0.0615
C2 -0.2004 -0.0569 -0.1046
C3 -0.0932 0.0329 -0.1574
N4 0.0158 -0.0405 -0.2212
C5 -0.1620 0.1209 -0.2610
O6 -0.1404 0.1157 -0.3757
C7 -0.0397 0.1216 -0.0442
C8 0.0279 0.0427 0.0648
C9 -0.0361 -0.0077 0.1743
C10 0.0243 -0.0869 0.2739
C11 0.1604 -0.1093 0.2557
Cl12 0.2384 -0.2041 0.3733
C13 0.2340 -0.0594 0.1432
C14 0.1655 0.0165 0.0524
H15 0.0493 -0.1216 -0.1671
H16 -0.0092 -0.0696 -0.3133
H17 -0.2359 0.1922 -0.2229
H18 0.0282 0.1921 -0.0880
H19 -0.1223 0.1737 -0.0023
H20 -0.1452 0.0119 0.1813
H21 -0.0279 -0.1211 0.3537
H22 0.3393 -0.0805 0.1421
H23 0.2232 0.0572 -0.0293

Forces:
N1 -2120 -1797 1080
C2 2346 2046 -1059
C3 371 -1039 -93
N4 218 -34 1007
C5 -565 363 2185
O6 725 -330 -2856
C7 -78 -854 369
C8 1351 120 -726
C9 -2228 -280 832
C10 2046 1824 -3456
C11 -187 247 -721
Cl12 635 -428 478
C13 -1097 -752 2111
C14 361 280 -533
H15 -478 752 -316
H16 -238 -168 -572
H17 -151 79 446
H18 396 335 -228
H19 -741 610 344
H20 785 -162 122
H21 -1305 -1004 2138
H22 162 85 -328
H23 -205 105 -226

Bond to hydrogen, length, relaxed length, force on H away from its neighbour:
N4–H15 0.1031 0.1011 -913
N4–H16 0.0998 0.1013 637
C5–H17 0.1095 0.1102 308
C7–H18 0.1072 0.1090 564
C7–H19 0.1063 0.1092 1011
C9–H20 0.1111 0.1082 -792
C10–H21 0.1013 0.1078 2696
C13–H22 0.1074 0.1080 145
C14–H23 0.1080 0.1081 101

CC(=O)C/C=N\OC(=O)CC(=O)O

Energy above the relaxed shape: 99.0 kJ/mol

Positions:
C1 -0.0382 -0.3455 -0.2357
C2 -0.1093 -0.2389 -0.1570
O3 -0.2259 -0.2482 -0.1258
C4 -0.0258 -0.1182 -0.1190
C5 -0.0980 -0.0235 -0.0293
N6 -0.0507 0.0848 0.0184
O7 0.0815 0.1036 -0.0297
C8 0.1463 0.2084 0.0293
O9 0.2565 0.2345 -0.0087
C10 0.0727 0.2840 0.1369
C11 0.0487 0.1987 0.2586
O12 0.1046 0.0953 0.2833
O13 -0.0417 0.2555 0.3402
H14 0.0091 -0.3020 -0.3237
H15 0.0411 -0.3889 -0.1747
H16 -0.1294 -0.4460 -0.2740
H17 0.0673 -0.1508 -0.0719
H18 0.0058 -0.0671 -0.2103
H19 -0.1995 -0.0458 0.0005
H20 -0.0225 0.3218 0.1008
H21 0.1360 0.3678 0.1655
H22 -0.0494 0.1974 0.4170

Forces:
C1 -2392 -2635 -1015
C2 -359 -286 -71
O3 31 94 49
C4 103 -45 -43
C5 -18 11 13
N6 19 -29 -22
O7 -3 10 13
C8 -11 2 -3
O9 0 -1 1
C10 21 9 -2
C11 8 -43 8
O12 -16 38 -7
O13 -2 -16 18
H14 -143 -163 -107
H15 -136 -200 -46
H16 2921 3225 1233
H17 -3 16 2
H18 1 9 0
H19 -13 -3 -1
H20 1 0 -3
H21 -8 -4 -6
H22 2 13 -14

Bond to hydrogen, length, relaxed length, force on H away from its neighbour:
C1–H14 0.1090 0.1090 -41
C1–H15 0.1091 0.1091 -45
C1–H16 0.1410 0.1084 -4523
C4–H17 0.1093 0.1093 -6
C4–H18 0.1093 0.1093 4
C5–H19 0.1081 0.1081 13
C10–H20 0.1086 0.1086 0
C10–H21 0.1088 0.1088 -9
O13–H22 0.0966 0.0966 -19

C=C(C)/C=C\[C@@H](C=O)CC(=O)O

Energy above the relaxed shape: 188.8 kJ/mol

Positions:
C1 0.0111 0.1876 -0.3008
C2 -0.0197 0.1091 -0.1947
C3 -0.1396 0.1441 -0.1023
C4 0.0633 -0.0030 -0.1529
C5 0.0628 -0.0932 -0.0529
C6 -0.0312 -0.1062 0.0638
C7 -0.1133 -0.2259 0.0451
O8 -0.1169 -0.3187 0.1227
C9 0.0342 -0.1044 0.2011
C10 0.0906 0.0306 0.2229
O11 0.0489 0.1308 0.1935
O12 0.2082 0.0306 0.3049
H13 -0.0425 0.2558 -0.3305
H14 0.0897 0.1434 -0.3553
H15 -0.2111 0.0651 -0.0893
H16 -0.0981 0.1697 0.0004
H17 -0.1850 0.2332 -0.1468
H18 0.1439 -0.0246 -0.2255
H19 0.1397 -0.1708 -0.0512
H20 -0.1037 -0.0206 0.0586
H21 -0.1730 -0.2335 -0.0442
H22 -0.0209 -0.1413 0.2762
H23 0.1253 -0.1762 0.1928
H24 0.2299 0.1180 0.3147

Forces:
C1 4455 -8240 3993
C2 -1618 682 1687
C3 1837 1193 111
C4 1259 -804 -1345
C5 -92 146 486
C6 -1125 1886 132
C7 -298 -1391 449
O8 49 -71 269
C9 4571 -725 -3897
C10 4240 -4952 4361
O11 -3329 6496 -2745
O12 -1850 -4183 -1309
H13 -5031 6789 -2892
H14 976 383 -1009
H15 -333 -354 -240
H16 -580 -121 -1181
H17 -263 -206 368
H18 -289 255 321
H19 -38 286 -245
H20 582 -748 119
H21 -343 272 -789
H22 -2192 -923 2624
H23 -1355 1024 368
H24 767 3307 366

Bond to hydrogen, length, relaxed length, force on H away from its neighbour:
C1–H13 0.0917 0.1080 8928
C1–H14 0.1054 0.1082 1089
C3–H15 0.1073 0.1090 453
C3–H16 0.1137 0.1091 -1306
C3–H17 0.1095 0.1088 -208
C4–H18 0.1106 0.1085 -471
C5–H19 0.1093 0.1086 -234
C6–H20 0.1123 0.1088 -951
C7–H21 0.1077 0.1105 825
C9–H22 0.1002 0.1092 3512
C9–H23 0.1163 0.1088 -1720
O12–H24 0.0906 0.0966 3414